Calculated tautomers (isolated molecules, 298.15 K, ±0.3 to 1 kcal/mol)

tautomer A	tautomer B	ΔH (A to B) (kcal/mol)	ΔG (A to B) (kcal/mol)
Nc1csc(NS(=O)(=O)c2cccc([N+](=O)[O-])c2)c1	NC1=CC(=NS(=O)(=O)c2cccc([N+](=O)[O-])c2)SC1	-0.3	-0.8
Nc1csc(NS(=O)(=O)c2cccc([N+](=O)[O-])c2)c1	N=C1C=C(NS(=O)(=O)c2cccc([N+](=O)[O-])c2)SC1	8.9	8.6
Nc1csc(NS(=O)(=O)c2cccc([N+](=O)[O-])c2)c1	N=C1CSC(=NS(=O)(=O)c2cccc([N+](=O)[O-])c2)C1	8.4	7.9
Nc1csc(NS(=O)(=O)c2cccc([N+](=O)[O-])c2)c1	NC1=CSC(=NS(=O)(=O)c2cccc([N+](=O)[O-])c2)C1	8.4	7.9
CC(=O)C=CF	C=C(O)C=CF	10.1	11.0
CSc1ccc(C(C)C)nc1	CSC1=CNC(=C(C)C)C=C1	21.0	20.2
CS(=O)C1COC(=O)C1[Si](C)(C)C	CS(=O)C1COC(O)=C1[Si](C)(C)C	18.3	17.8
O=CCOC(=O)C(O)O	O=CCOC(O)C(=O)O	-2.7	-1.0
O=CCOC(=O)C(O)O	O=CCOC(O)=C(O)O	24.8	25.7
O=CCOC(=O)C(O)O	O=C(O)C(O)OC=CO	4.6	5.1
O=CCOC(=O)C(O)O	OC=COC(O)=C(O)O	34.7	34.3
Cc1ccc(C=NO)c(C(=O)C2OC2CC(=O)c2ncns2)c1	Cc1ccc(=C=NO)c(=C(O)C2OC2C=C(O)c2ncns2)c1	46.6	46.5
Cc1ccc(C=NO)c(C(=O)C2OC2CC(=O)c2ncns2)c1	CC1=CC(C(=O)C2OC2CC(=O)c2ncns2)C(=C=NO)C=C1	46.2	46.4
Cc1ccc(C=NO)c(C(=O)C2OC2CC(=O)c2ncns2)c1	CC1=CC(C(=O)C2OC2C=C(O)c2ncns2)C(=C=NO)C=C1	49.6	50.0
Cc1ccc(C=NO)c(C(=O)C2OC2CC(=O)c2ncns2)c1	Cc1ccc(CN=O)c(C(=O)C2OC2C=C(O)c2ncns2)c1	21.6	21.1